Bonds broken and formed, computed (gas phase, 298.15 K, bond dissociation enthalpies in kcal/mol, machine-learned potential, ±0.6 kcal/mol)

NC(=O)C1CCC(=O)C(C(N)=O)C1 + S -> NS + NC(=O)C1CC(C=O)CCC1=O
Broken: N-C in NC(=O)C1CCC(=O)C(C(N)=O)C1 99.9, S-H in S 90.9
Formed: N-S in NS 66.6, C-H in NC(=O)C1CC(C=O)CCC1=O 89.9
ΔH = 190.8 - 156.5 = 34.3 kcal/mol